Calculated electron affinities of radicals (isolated molecules, 298.15 K, ±2 kJ/mol):

radical,anion,electron affinity (kJ/mol)
c1scc2c1CCC[N]2,c1scc2c1CCC[N-]2,118
c1scc2c1CC[N]2,c1scc2c1CC[N-]2,119